Computed bond dissociation enthalpies of Nc1csc(S)n1 (gas phase, 298.15 K, from a machine-learned potential, ±1.8 kJ/mol)

| bond | radicals formed | bond dissociation enthalpy (kJ/mol) |
| --- | --- | --- |
| C-N | [NH2] + Sc1n[c]cs1 | 448.4 |
| C-S | Nc1cs[c]n1 + [SH] | 364.5 |
| N-H | [NH]c1csc(S)n1 + [H] | 366.6 |
| C-H | Nc1[c]sc(S)n1 + [H] | 468.1 |
| S-H | Nc1csc([S])n1 + [H] | 313.7 |